**Geometry, calculated (isolated molecules, Å, at the energy minimum)**

C=C[C@@H](OC#N)c1ccc(C(F)(F)F)cc1, C11H8F3NO

24
C11H8F3NO
C -1.1886 -3.2896 1.5902
C -0.1839 -2.4224 1.5092
C 0.4162 -1.9102 0.2414
O -0.2776 -2.5792 -0.8692
C 0.2722 -2.3590 -2.0154
N 0.7628 -2.1746 -3.0511
C 0.3081 -0.4173 0.0791
C -0.8836 0.2409 0.3878
C -0.9935 1.6073 0.1912
C 0.0925 2.3212 -0.3118
C -0.0358 3.8079 -0.4748
F 0.0236 4.4341 0.7095
F -1.2061 4.1428 -1.0293
F 0.9315 4.3187 -1.2386
C 1.2807 1.6771 -0.6230
C 1.3831 0.3031 -0.4294
H -1.5620 -3.6019 2.5537
H -1.6521 -3.7036 0.7078
H 0.2698 -2.0154 2.4043
H 1.4654 -2.2064 0.1753
H -1.7203 -0.3214 0.7785
H -1.9154 2.1206 0.4239
H 2.1131 2.2363 -1.0217
H 2.2999 -0.2091 -0.6877

Rotational constants (GHz): 1.076, 0.266, 0.237

C=C[C@@H](S)OC#N, C4H5NOS

12
C4H5NOS
C -0.9810 1.2888 1.2401
C -0.5853 0.2632 0.4913
C 0.8033 0.1457 -0.0323
S 1.6688 -1.3213 0.5339
O 0.7970 0.2407 -1.5050
C 0.1784 -0.7344 -2.0800
N -0.3802 -1.6123 -2.5947
H -0.3041 2.0921 1.4982
H -1.9901 1.3449 1.6197
H -1.2650 -0.5403 0.2324
H 1.4127 0.9964 0.2562
H 0.6456 -2.1637 0.3401

Rotational constants (GHz): 2.598, 1.893, 1.309

C=C[C@@H](C#N)OC(C)=N, C6H8N2O

17
C6H8N2O
C -2.7607 -1.3564 -0.6296
C -1.7561 -0.5591 -0.9779
C -0.8872 0.1960 -0.0174
C -1.2068 -0.1057 1.3879
N -1.4893 -0.3756 2.4753
O 0.4650 -0.1674 -0.3014
C 1.4152 0.6818 0.1733
C 2.7772 0.1550 -0.1446
N 1.0810 1.7354 0.7885
H -3.3571 -1.8490 -1.3826
H -3.0113 -1.5324 0.4073
H -1.5079 -0.3913 -2.0177
H -0.9955 1.2731 -0.1535
H 3.5427 0.8444 0.1978
H 2.9149 -0.8102 0.3387
H 2.8743 0.0054 -1.2181
H 1.9016 2.2560 1.0741

Rotational constants (GHz): 2.800, 1.104, 0.898

C=C[C@@H](CC#N)OC(C)=N, C7H10N2O

20
C7H10N2O
C -3.0497 -0.2095 0.4714
C -1.8015 0.0185 0.8713
C -0.6932 0.3346 -0.0779
C -0.1545 1.7574 0.1022
C 0.3584 1.9800 1.4533
N 0.7595 2.1386 2.5256
O 0.3486 -0.6150 0.1820
C 1.2682 -0.7984 -0.7889
C 2.2698 -1.8230 -0.3598
N 1.2123 -0.1463 -1.8771
H -3.8384 -0.4087 1.1816
H -3.3136 -0.2017 -0.5780
H -1.5408 0.0040 1.9230
H -1.0200 0.2303 -1.1116
H -0.9567 2.4683 -0.0920
H 0.6414 1.9301 -0.6190
H 2.7657 -1.4859 0.5485
H 1.7630 -2.7583 -0.1311
H 3.0094 -1.9891 -1.1370
H 1.9722 -0.4261 -2.4865

Rotational constants (GHz): 1.552, 1.018, 0.770

C=C[C@@H](CCl)OC(C)=N, C6H10ClNO

19
C6H10ClNO
C -1.3845 1.4997 -2.2909
C -0.9221 1.4744 -1.0434
C 0.1262 0.5118 -0.5912
C 1.4492 1.1767 -0.2527
Cl 1.2826 2.3944 1.0418
O -0.4064 -0.1645 0.5561
C 0.1394 -1.3547 0.8745
C -0.5213 -1.9112 2.0965
N 1.0781 -1.8586 0.1826
H -2.1241 2.2235 -2.5998
H -1.0329 0.7972 -3.0350
H -1.2805 2.1758 -0.3013
H 0.3336 -0.2245 -1.3696
H 2.1647 0.4373 0.0883
H 1.8315 1.6907 -1.1301
H -1.5932 -1.9941 1.9293
H -0.1145 -2.8864 2.3457
H -0.3698 -1.2298 2.9317
H 1.3440 -2.7575 0.5675

Rotational constants (GHz): 1.553, 1.001, 0.745

C=C[C@@H](CO)OC(C)=N, C6H11NO2

20
C6H11NO2
C 2.5354 0.1335 1.1682
C 1.3842 -0.3388 1.6393
C 0.0798 -0.3676 0.9058
C -0.9651 0.5031 1.6166
O -2.2751 0.0023 1.5426
O 0.3484 0.0733 -0.4383
C -0.5657 -0.1492 -1.3888
C -0.0182 0.2146 -2.7337
N -1.7227 -0.6072 -1.1210
H 3.4232 0.1271 1.7828
H 2.6124 0.5304 0.1677
H 1.3318 -0.7297 2.6486
H -0.3063 -1.3894 0.8606
H -0.7124 0.5548 2.6750
H -0.8813 1.5167 1.2069
H -2.3972 -0.2827 0.6229
H 0.3168 1.2499 -2.7211
H 0.8446 -0.4098 -2.9575
H -0.7697 0.0872 -3.5067
H -2.2628 -0.7186 -1.9701

Rotational constants (GHz): 1.871, 1.434, 0.866